Effects of one substituent, calculated (isolated molecules, 298.15 K, ±0.02 eV):

**Bond dissociation enthalpy**

substituent	molecule	product	bond dissociation enthalpy (eV)
amino	CC(C)CNCN	[CH2]C(C)C + [NH]CN	3.551
isopropyl	CC(C)CNCC(C)C	[CH2]C(C)C + CC(C)C[NH]	3.566
methyl	CCNCC(C)C	CC[NH] + [CH2]C(C)C	3.581
acetyl	CC(=O)CNCC(C)C	CC(=O)C[NH] + [CH2]C(C)C	3.590
hydroxymethyl	CC(C)CNCCO	[CH2]C(C)C + [NH]CCO	3.597
formyl	CC(C)CNCC=O	[CH2]C(C)C + [NH]CC=O	3.600
methoxycarbonyl	COC(=O)CNCC(C)C	COC(=O)C[NH] + [CH2]C(C)C	3.614
methylthio	CSCNCC(C)C	CSC[NH] + [CH2]C(C)C	3.626
mercapto	CC(C)CNCS	[CH2]C(C)C + [NH]CS	3.645
methoxy	COCNCC(C)C	COC[NH] + [CH2]C(C)C	3.667
methylsulfonyl	CC(C)CNCS(C)(=O)=O	[CH2]C(C)C + CS(=O)(=O)C[NH]	3.670
nitro	CC(C)CNC[N+](=O)[O-]	[CH2]C(C)C + [NH]C[N+](=O)[O-]	3.751

substituent	molecule	product	bond dissociation enthalpy (eV)
propynyl	CC#CNC(CF)C(=O)O	CC#C[N]C(CF)C(=O)O + [H]	3.635
phenyl	O=C(O)C(CF)Nc1ccccc1	O=C(O)C(CF)[N]c1ccccc1 + [H]	3.852
2-hydroxyethyl	O=C(O)C(CF)NCCO	O=C(O)C(CF)[N]CCO + [H]	4.218
cyanomethyl	N#CCNC(CF)C(=O)O	N#CC[N]C(CF)C(=O)O + [H]	4.261
H	NC(CF)C(=O)O	[NH]C(CF)C(=O)O + [H]	4.417
nitro	O=C(O)C(CF)N[N+](=O)[O-]	O=C(O)C(CF)[N][N+](=O)[O-] + [H]	4.595

**Deprotonation enthalpy**

substituent	molecule	product	deprotonation enthalpy (eV)
nitro	NCc1cccc(C(=O)OC[N+](=O)[O-])c1	NCc1cccc(C(=O)O[CH-][N+](=O)[O-])c1	15.180
formyl	NCc1cccc(C(=O)OCC=O)c1	NCc1cccc(C(=O)O[CH-]C=O)c1	15.275
acetyl	CC(=O)COC(=O)c1cccc(CN)c1	CC(=O)[CH-]OC(=O)c1cccc(CN)c1	15.472
carboxy	NCc1cccc(C(=O)OCC(=O)O)c1	NCc1cccc(C(=O)O[CH-]C(=O)O)c1	15.572
methylsulfonyl	CS(=O)(=O)COC(=O)c1cccc(CN)c1	CS(=O)(=O)[CH-]OC(=O)c1cccc(CN)c1	15.593
cyano	N#CCOC(=O)c1cccc(CN)c1	N#C[CH-]OC(=O)c1cccc(CN)c1	15.631
methoxycarbonyl	COC(=O)COC(=O)c1cccc(CN)c1	COC(=O)[CH-]OC(=O)c1cccc(CN)c1	15.672
carbamoyl	NCc1cccc(C(=O)OCC(N)=O)c1	NCc1cccc(C(=O)O[CH-]C(N)=O)c1	16.040